# Calculated conformers (isolated molecules, atoms numbered as in the SMILES, hydrogens last, ±0.4 kJ/mol)

## C[C@H]1S[C@H]2N[C@H]2CC[C@@H]1Br

conformer,shape,ΔE (kJ/mol)
1,differs in other angles,0.0
2,differs in other angles,3.2
3,differs in other angles,3.9
4,differs in other angles,6.0
5,differs in other angles,20.9

## C[C@H]1S[C@H]2N[C@@H]2CC[C@H]1Br

conformer,shape,ΔE (kJ/mol)
1,differs in other angles,0.0
2,differs in other angles,4.7
3,differs in other angles,4.9
4,differs in other angles,12.2

## C=C[C@H](SC)S/C=C/C#CC

conformer,shape,ΔE (kJ/mol)
1,C1-C2-C3-S4 -126°; C2-C3-S4-C5 170°; C2-C3-S6-C7 -69°; C3-S6-C7-C8 -147°,0.0
2,C1-C2-C3-S4 -112°; C2-C3-S4-C5 179°; C2-C3-S6-C7 65°; C3-S6-C7-C8 -149°,0.3
3,C1-C2-C3-S4 9°; C2-C3-S4-C5 174°; C2-C3-S6-C7 62°; C3-S6-C7-C8 -176°,0.5
4,C1-C2-C3-S4 -113°; C2-C3-S4-C5 72°; C2-C3-S6-C7 -172°; C3-S6-C7-C8 150°,0.9
5,C1-C2-C3-S4 111°; C2-C3-S4-C5 -59°; C2-C3-S6-C7 -60°; C3-S6-C7-C8 155°,2.5

## C=C[C@H](SC)S/C=C\C#CC

conformer,shape,ΔE (kJ/mol)
1,C1-C2-C3-S4 9°; C2-C3-S4-C5 176°; C2-C3-S6-C7 65°; C3-S6-C7-C8 178°,0.0
2,C1-C2-C3-S4 8°; C2-C3-S4-C5 174°; C2-C3-S6-C7 63°; C3-S6-C7-C8 -178°,0.1
3,C1-C2-C3-S4 131°; C2-C3-S4-C5 170°; C2-C3-S6-C7 68°; C3-S6-C7-C8 -175°,0.6
4,C1-C2-C3-S4 -113°; C2-C3-S4-C5 70°; C2-C3-S6-C7 -173°; C3-S6-C7-C8 171°,1.7
5,C1-C2-C3-S4 -123°; C2-C3-S4-C5 172°; C2-C3-S6-C7 -69°; C3-S6-C7-C8 -171°,1.8

## CC(=O)O/C=C/[C@H]1C[C@H]1C(N)=O

conformer,shape,ΔE (kJ/mol)
1,C1-C2-O4-C5 -179°; C2-O4-C5-C6 -178°; C5-C6-C7-C8 149°; C8-C9-C10-N11 -163°; C9-C10-N11-H22 -11°,0.0
2,C1-C2-O4-C5 179°; C2-O4-C5-C6 -180°; C5-C6-C7-C8 149°; C8-C9-C10-N11 -163°; C9-C10-N11-H22 -172°,1.4
3,C1-C2-O4-C5 175°; C2-O4-C5-C6 115°; C5-C6-C7-C8 27°; C8-C9-C10-N11 28°; C9-C10-N11-H22 19°,11.2
4,C1-C2-O4-C5 178°; C2-O4-C5-C6 167°; C5-C6-C7-C8 25°; C8-C9-C10-N11 -17°; C9-C10-N11-H22 -177°,16.2
5,C1-C2-O4-C5 -180°; C2-O4-C5-C6 174°; C5-C6-C7-C8 27°; C8-C9-C10-N11 -17°; C9-C10-N11-H22 -176°,16.3

## CC(=O)O/C=C\[C@H]1C[C@H]1C(N)=O

conformer,shape,ΔE (kJ/mol)
1,C1-C2-O4-C5 -179°; C2-O4-C5-C6 -177°; C5-C6-C7-C8 147°; C8-C9-C10-N11 -162°; C9-C10-N11-H22 -13°,0.0
2,C1-C2-O4-C5 179°; C2-O4-C5-C6 67°; C5-C6-C7-C8 172°; C8-C9-C10-N11 169°; C9-C10-N11-H22 -169°; hydrogen bond N11-H···O3 2.20 Å,4.0
3,C1-C2-O4-C5 -180°; C2-O4-C5-C6 147°; C5-C6-C7-C8 -123°; C8-C9-C10-N11 24°; C9-C10-N11-H22 169°,7.7
4,C1-C2-O4-C5 -178°; C2-O4-C5-C6 -147°; C5-C6-C7-C8 -28°; C8-C9-C10-N11 132°; C9-C10-N11-H22 -174°,13.3